# Conformers (calculated, gas phase, atoms numbered as in the SMILES, hydrogens last, from a machine-learned potential, ±0.004 eV)

## C=C[C@H](CCl)C[C@@H](C=C)N(C)C

conformer: shape | energy above the lowest (eV)
1: C1-C2-C3-C4 -120°; C2-C3-C4-Cl5 174°; C2-C3-C6-C7 -66°; C3-C6-C7-C8 -179°; C6-C7-C8-C9 -123° | 0.000
2: C1-C2-C3-C4 -121°; C2-C3-C4-Cl5 176°; C2-C3-C6-C7 80°; C3-C6-C7-C8 178°; C6-C7-C8-C9 -123° | 0.052
3: C1-C2-C3-C4 128°; C2-C3-C4-Cl5 -70°; C2-C3-C6-C7 -178°; C3-C6-C7-C8 53°; C6-C7-C8-C9 -119° | 0.079
4: C1-C2-C3-C4 12°; C2-C3-C4-Cl5 68°; C2-C3-C6-C7 -52°; C3-C6-C7-C8 -175°; C6-C7-C8-C9 -124° | 0.092
5: C1-C2-C3-C4 -122°; C2-C3-C4-Cl5 62°; C2-C3-C6-C7 -177°; C3-C6-C7-C8 50°; C6-C7-C8-C9 -117° | 0.101

## C=C[C@H](CCl)C[C@H](C=C)OC(C)=O

1: C1-C2-C3-C4 -117°; C2-C3-C4-Cl5 -67°; C2-C3-C6-C7 -174°; C3-C6-C7-C8 -177°; C6-C7-C8-C9 116° | 0.000
2: C1-C2-C3-C4 -117°; C2-C3-C4-Cl5 -64°; C2-C3-C6-C7 -65°; C3-C6-C7-C8 -65°; C6-C7-C8-C9 128° | 0.024
3: C1-C2-C3-C4 4°; C2-C3-C4-Cl5 -74°; C2-C3-C6-C7 -171°; C3-C6-C7-C8 -177°; C6-C7-C8-C9 116° | 0.039
4: C1-C2-C3-C4 -116°; C2-C3-C4-Cl5 -66°; C2-C3-C6-C7 -174°; C3-C6-C7-C8 50°; C6-C7-C8-C9 107° | 0.052
5: C1-C2-C3-C4 -122°; C2-C3-C4-Cl5 62°; C2-C3-C6-C7 -171°; C3-C6-C7-C8 -179°; C6-C7-C8-C9 -118° | 0.065